## Conformers, calculated (gas phase, atoms numbered as in the SMILES, hydrogens last, ±0.4 kJ/mol)

### COC(=O)c1ccc(O)[nH]1

conformer	shape	energy above the lowest (kJ/mol)
1	C1-O2-C3-O4 0°; O2-C3-C5-C6 0°; C7-C8-O9-H16 -1°	0.00
2	C1-O2-C3-O4 0°; O2-C3-C5-C6 -180°; C7-C8-O9-H16 1°	4.75
3	C1-O2-C3-O4 0°; O2-C3-C5-C6 0°; C7-C8-O9-H16 -177°	10.57
4	C1-O2-C3-O4 0°; O2-C3-C5-C6 -180°; C7-C8-O9-H16 180°	16.92

### methylphosphonic acid (CP(=O)(O)O)

conformer	shape	energy above the lowest (kJ/mol)
1	C1-P2-O4-H9 -143°; C1-P2-O5-H10 143°	0.00
2	C1-P2-O4-H9 -142°; C1-P2-O5-H10 -81°	9.39

### NNc1ncns1

conformer	shape	energy above the lowest (kJ/mol)
1	H8-N1-N2-C3 142°; N1-N2-C3-N4 165°	0.00
2	H8-N1-N2-C3 -32°; N1-N2-C3-N4 -14°	1.03
3	H8-N1-N2-C3 41°; N1-N2-C3-N4 -165°	1.28

### C1CC[C@@H](SC[C@@H]2CCCSC2)OC1

conformer	shape	energy above the lowest (kJ/mol)
1	C3-C4-S5-C6 174°; C4-S5-C6-C7 58°; S5-C6-C7-C8 -174°	0.00
2	C3-C4-S5-C6 -162°; C4-S5-C6-C7 -66°; S5-C6-C7-C8 -53°	1.09
3	C3-C4-S5-C6 -162°; C4-S5-C6-C7 -68°; S5-C6-C7-C8 -52°	2.41
4	C3-C4-S5-C6 -175°; C4-S5-C6-C7 93°; S5-C6-C7-C8 63°; S5 on C4 equatorial; C6 on C7 axial	4.59
5	C3-C4-S5-C6 -176°; C4-S5-C6-C7 177°; S5-C6-C7-C8 179°	7.75

### C1CC[C@@H](SC[C@H]2CCCSC2)OC1

conformer	shape	energy above the lowest (kJ/mol)
1	C3-C4-S5-C6 -176°; C4-S5-C6-C7 -119°; S5-C6-C7-C8 -61°; S5 on C4 equatorial; C6 on C7 equatorial	0.00
2	C3-C4-S5-C6 -173°; C4-S5-C6-C7 80°; S5-C6-C7-C8 66°	7.39
3	C3-C4-S5-C6 -174°; C4-S5-C6-C7 172°; S5-C6-C7-C8 62°	11.57
4	C3-C4-S5-C6 84°; C4-S5-C6-C7 -72°; S5-C6-C7-C8 111°; S5 on C4 equatorial; C6 on C7 equatorial	16.00
5	C3-C4-S5-C6 -160°; C4-S5-C6-C7 -69°; S5-C6-C7-C8 175°	16.26

### OB(O)c1noc2c1CCCO2

conformer	shape	energy above the lowest (kJ/mol)
1	H13-O1-B2-O3 0°; O1-B2-O3-H14 -180°; O1-B2-C4-N5 180°	0.00
2	H13-O1-B2-O3 0°; O1-B2-O3-H14 0°; O1-B2-C4-N5 178°	29.28